## Reaction energies (computed, isolated molecules, 298.15 K, ±0.02 to 0.05 eV)

reaction	type	heat of reaction (eV)	Gibbs energy of reaction (eV)
O=C(O)CCCS ⇌ CCCS + carbon dioxide, O=C=O	loss of carbon dioxide	-0.260	-0.728
O=C(O)CCCS + methylamine, CN ⇌ CNC(=O)CCCS + water, O	condensation of the acid with methylamine	-0.292	-0.269
O=C(O)CCCS + chlorine, ClCl ⇌ O=C(O)C(Cl)CCS + hydrogen chloride, Cl	chlorination of a saturated carbon	-1.099	-1.073
O=C(O)CCCS + methane, C ⇌ propionic acid, CCC(=O)O + CCS	exchange of groups with methane	0.135	0.027
O=C(O)CCCS + methane, C ⇌ acetic acid, CC(=O)O + CCCS	exchange of groups with methane	0.134	0.013
O=C(O)CCCS + methanol, CO ⇌ COC(=O)CCCS + water, O	esterification with methanol	-0.211	-0.155
O=C(O)CCCS + chlorine, ClCl ⇌ O=C(O)CCC(S)Cl + hydrogen chloride, Cl	chlorination of a saturated carbon	-1.217	-1.187
OCC1(Cc2cscn2)CC(C#CC(F)(F)F)O1 + chlorine, ClCl ⇌ OCC1(Cc2ncsc2Cl)CC(C#CC(F)(F)F)O1 + hydrogen chloride, Cl	chlorination of the aromatic ring	-1.041	-1.006
OCC1(Cc2cscn2)CC(C#CC(F)(F)F)O1 + methane, C ⇌ C#CC1CC(CO)(Cc2cscn2)O1 + CC(F)(F)F	exchange of groups with methane	-0.219	-0.290
OCC1(Cc2cscn2)CC(C#CC(F)(F)F)O1 + chlorine, ClCl ⇌ OCC1(C(Cl)c2cscn2)CC(C#CC(F)(F)F)O1 + hydrogen chloride, Cl	chlorination of a saturated carbon	-1.115	-1.094
OCC1(Cc2cscn2)CC(C#CC(F)(F)F)O1 + chlorine, ClCl ⇌ OCC1(Cc2csc(Cl)n2)CC(C#CC(F)(F)F)O1 + hydrogen chloride, Cl	chlorination of the aromatic ring	-1.078	-1.047
OCC1(Cc2cscn2)CC(C#CC(F)(F)F)O1 + hydrogen, [H][H] ⇌ OCC1(Cc2cscn2)CC(C=CC(F)(F)F)O1	hydrogenation of the C#C bond to C=C	-2.127	-1.712
OCC1(Cc2cscn2)CC(C#CC(F)(F)F)O1 + methane, C ⇌ CC1(CO)CC(C#CC(F)(F)F)O1 + Cc1cscn1	exchange of groups with methane	0.211	0.056
OCC1(Cc2cscn2)CC(C#CC(F)(F)F)O1 + nitric acid, O[N+](=O)[O-] ⇌ O=[N+]([O-])c1nc(CC2(CO)CC(C#CC(F)(F)F)O2)cs1 + water, O	nitration of the aromatic ring with nitric acid	-1.040	-0.961
OCC1(Cc2cscn2)CC(C#CC(F)(F)F)O1 ⇌ O=CC1(Cc2cscn2)CC(C#CC(F)(F)F)O1 + hydrogen, [H][H]	loss of hydrogen from the alcohol	0.959	0.557